# Conformers of C1CN[C@H]2[C@@H](C1)C[C@H]1CCCO[C@@H]12, computed (gas phase, atoms numbered as in the SMILES, hydrogens last, ±0.4 kJ/mol)

| conformer | shape | relative energy (kJ/mol) |
| --- | --- | --- |
| 1 | differs in other angles | 0.00 |
| 2 | C13 on C4 axial; C7 on C5 equatorial; C7 on C8 equatorial; C4 on C13 equatorial | 4.98 |
| 3 | differs in other angles | 24.90 |
| 4 | differs in other angles | 32.56 |